Conformers (computed, isolated molecules, atoms numbered as in the SMILES, hydrogens last, machine-learned potential, ±0.4 kJ/mol)

CC#C/C=N\CCl:

conformer,shape,energy above the lowest (kJ/mol)
1,C4-N5-C6-Cl7 88°,0.0
2,C4-N5-C6-Cl7 -179°,1.7
3,C4-N5-C6-Cl7 179°,1.8

CNc1cncc(CSc2ccc(OC(F)(F)F)o2)c1/C=N/O:

conformer,shape,energy above the lowest (kJ/mol)
1,C1-N2-C3-C4 -1°; C6-C7-C8-S9 -87°; C7-C8-S9-C10 -57°; C8-S9-C10-C11 96°; C12-C13-O14-C15 -6°; hydrogen bond N2-H···N22 1.92 Å,0.0
2,C1-N2-C3-C4 -2°; C6-C7-C8-S9 -104°; C7-C8-S9-C10 51°; C8-S9-C10-C11 -105°; C12-C13-O14-C15 -83°; hydrogen bond N2-H···N22 1.93 Å,1.5
3,C1-N2-C3-C4 -9°; C6-C7-C8-S9 102°; C7-C8-S9-C10 -42°; C8-S9-C10-C11 -101°; C12-C13-O14-C15 -139°; hydrogen bond N2-H···N22 1.93 Å,3.1
4,C1-N2-C3-C4 4°; C6-C7-C8-S9 -89°; C7-C8-S9-C10 -62°; C8-S9-C10-C11 -99°; C12-C13-O14-C15 12°; hydrogen bond N2-H···N22 1.93 Å,3.8
5,C1-N2-C3-C4 1°; C6-C7-C8-S9 -103°; C7-C8-S9-C10 -169°; C8-S9-C10-C11 -109°; C12-C13-O14-C15 4°; hydrogen bond N2-H···N22 1.92 Å,10.1

F[C@]1(S)COCO1:

conformer,shape,energy above the lowest (kJ/mol)
1,F1-C2-S3-H8 -51°,0.0
2,F1-C2-S3-H8 61°,0.2
3,F1-C2-S3-H8 -54°,1.1
4,F1-C2-S3-H8 178°,1.8

C=CO[C@H](/C=C\C(F)(F)F)[S@](C)=O:

conformer,shape,energy above the lowest (kJ/mol)
1,C1-C2-O3-C4 -180°; C2-O3-C4-C5 -162°; O3-C4-C5-C6 165°; C5-C6-C7-F8 116°; O3-C4-S11-C12 50°,0.0
2,C1-C2-O3-C4 -1°; C2-O3-C4-C5 -80°; O3-C4-C5-C6 141°; C5-C6-C7-F8 -124°; O3-C4-S11-C12 -170°,0.6
3,C1-C2-O3-C4 3°; C2-O3-C4-C5 -80°; O3-C4-C5-C6 159°; C5-C6-C7-F8 119°; O3-C4-S11-C12 -75°,1.4
4,C1-C2-O3-C4 -2°; C2-O3-C4-C5 -162°; O3-C4-C5-C6 129°; C5-C6-C7-F8 148°; O3-C4-S11-C12 -171°,2.1

C=CO[C@H](/C=C\C(F)(F)F)[S@@](C)=O:

conformer,shape,energy above the lowest (kJ/mol)
1,C1-C2-O3-C4 4°; C2-O3-C4-C5 -81°; O3-C4-C5-C6 162°; C5-C6-C7-F8 -124°; O3-C4-S11-C12 62°,0.0
2,C1-C2-O3-C4 -7°; C2-O3-C4-C5 -158°; O3-C4-C5-C6 159°; C5-C6-C7-F8 118°; O3-C4-S11-C12 61°,1.6
3,C1-C2-O3-C4 -170°; C2-O3-C4-C5 -164°; O3-C4-C5-C6 160°; C5-C6-C7-F8 -124°; O3-C4-S11-C12 61°,3.9
4,C1-C2-O3-C4 -9°; C2-O3-C4-C5 -153°; O3-C4-C5-C6 5°; C5-C6-C7-F8 -65°; O3-C4-S11-C12 65°,4.7
5,C1-C2-O3-C4 -175°; C2-O3-C4-C5 -155°; O3-C4-C5-C6 8°; C5-C6-C7-F8 55°; O3-C4-S11-C12 63°,7.1

O[C@H]1CC[C@H]2CCCC[C@H]21:

conformer,shape,energy above the lowest (kJ/mol)
1,H11-O1-C2-C3 -57°; C4 on C5 axial; C2 on C10 equatorial,0.0
2,H11-O1-C2-C3 65°; C4 on C5 axial; C2 on C10 equatorial,1.0
3,H11-O1-C2-C3 63°; C4 on C5 equatorial; C2 on C10 axial,3.7
4,H11-O1-C2-C3 -50°; C4 on C5 equatorial; C2 on C10 axial,9.3
5,H11-O1-C2-C3 59°,9.6